Computed vibrations of N#Cc1ccc(C(F)(F)/C=N/O/C=N/O)cc1C(N)=O, C11H8F2N4O3 (gas phase, harmonic)

Harmonic vibrations (cm^-1): 19, 32, 53, 69, 75, 117, 132, 142, 158, 177, 199, 213, 260, 280, 292, 307, 330, 340, 368, 382, 400, 426, 446, 458, 478, 524, 559, 568, 599, 614, 622, 640, 666, 722, 735, 742, 786, 798, 862, 877, 905, 921, 948, 978, 999, 1056, 1058, 1102, 1123, 1140, 1176, 1178, 1221, 1242, 1275, 1291, 1308, 1313, 1345, 1390, 1454, 1485, 1530, 1608, 1645, 1654, 1690, 1710, 1745, 2276, 3158, 3178, 3201, 3208, 3227, 3596, 3716, 3730
Zero-point energy: 119.0 kcal/mol
Entropy at 298.15 K (vibrations below 60 cm^-1 counted as 60): 575.6 J/(mol K)
Rotational constants (GHz): 0.446, 0.269, 0.178